Computed conformers (isolated molecules, atoms numbered as in the SMILES, hydrogens last, ±0.1 kcal/mol)

C=C[C@H](C[C@H](C=C)P(C)C)c1ccc(F)cc1

| conformer | shape | ΔE (kcal/mol) |
| --- | --- | --- |
| 1 | C1-C2-C3-C4 2°; C2-C3-C4-C5 176°; C3-C4-C5-C6 -65°; C4-C5-C6-C7 128°; C4-C5-P8-C9 -69° | 0.00 |
| 2 | C1-C2-C3-C4 8°; C2-C3-C4-C5 71°; C3-C4-C5-C6 -159°; C4-C5-C6-C7 134°; C4-C5-P8-C9 -173° | 1.74 |
| 3 | C1-C2-C3-C4 -114°; C2-C3-C4-C5 176°; C3-C4-C5-C6 -71°; C4-C5-C6-C7 -15°; C4-C5-P8-C9 -58° | 2.09 |
| 4 | C1-C2-C3-C4 3°; C2-C3-C4-C5 173°; C3-C4-C5-C6 78°; C4-C5-C6-C7 119°; C4-C5-P8-C9 -61° | 2.37 |

C=C[C@@H](C[C@H](C=C)P(C)C)c1cccs1

| conformer | shape | ΔE (kcal/mol) |
| --- | --- | --- |
| 1 | C1-C2-C3-C4 118°; C2-C3-C4-C5 -64°; C3-C4-C5-C6 -62°; C4-C5-C6-C7 127°; C4-C5-P8-C9 -168° | 0.00 |
| 2 | C1-C2-C3-C4 114°; C2-C3-C4-C5 -180°; C3-C4-C5-C6 -169°; C4-C5-C6-C7 132°; C4-C5-P8-C9 -172° | 0.69 |
| 3 | C1-C2-C3-C4 -11°; C2-C3-C4-C5 -71°; C3-C4-C5-C6 -69°; C4-C5-C6-C7 132°; C4-C5-P8-C9 180° | 0.86 |
| 4 | C1-C2-C3-C4 118°; C2-C3-C4-C5 -63°; C3-C4-C5-C6 -65°; C4-C5-C6-C7 -25°; C4-C5-P8-C9 -76° | 1.48 |
| 5 | C1-C2-C3-C4 -131°; C2-C3-C4-C5 -162°; C3-C4-C5-C6 -69°; C4-C5-C6-C7 136°; C4-C5-P8-C9 -179° | 1.67 |

C=C[C@H](C[C@H](C=C)C(C)(C)C)S(C)(=O)=O

| conformer | shape | ΔE (kcal/mol) |
| --- | --- | --- |
| 1 | C1-C2-C3-C4 -122°; C2-C3-C4-C5 157°; C3-C4-C5-C6 -69°; C4-C5-C6-C7 112°; C4-C5-C8-C9 54° | 0.00 |
| 2 | C1-C2-C3-C4 9°; C2-C3-C4-C5 164°; C3-C4-C5-C6 -67°; C4-C5-C6-C7 110°; C4-C5-C8-C9 56° | 1.12 |
| 3 | C1-C2-C3-C4 2°; C2-C3-C4-C5 75°; C3-C4-C5-C6 -137°; C4-C5-C6-C7 123°; C4-C5-C8-C9 68° | 1.56 |
| 4 | C1-C2-C3-C4 3°; C2-C3-C4-C5 74°; C3-C4-C5-C6 -133°; C4-C5-C6-C7 -25°; C4-C5-C8-C9 -56° | 2.75 |
| 5 | C1-C2-C3-C4 31°; C2-C3-C4-C5 150°; C3-C4-C5-C6 -70°; C4-C5-C6-C7 -13°; C4-C5-C8-C9 -67° | 2.86 |

C=C[C@@H](C[C@H](C=C)S(C)(=O)=O)C(F)(F)F

| conformer | shape | ΔE (kcal/mol) |
| --- | --- | --- |
| 1 | C1-C2-C3-C4 -9°; C2-C3-C4-C5 -72°; C3-C4-C5-C6 -77°; C4-C5-C6-C7 120°; C4-C5-S8-C9 -176° | 0.00 |
| 2 | C1-C2-C3-C4 118°; C2-C3-C4-C5 -68°; C3-C4-C5-C6 -73°; C4-C5-C6-C7 -9°; C4-C5-S8-C9 65° | 0.28 |
| 3 | C1-C2-C3-C4 115°; C2-C3-C4-C5 -67°; C3-C4-C5-C6 -66°; C4-C5-C6-C7 140°; C4-C5-S8-C9 72° | 0.97 |
| 4 | C1-C2-C3-C4 116°; C2-C3-C4-C5 -66°; C3-C4-C5-C6 -64°; C4-C5-C6-C7 130°; C4-C5-S8-C9 -62° | 1.48 |
| 5 | C1-C2-C3-C4 -9°; C2-C3-C4-C5 -73°; C3-C4-C5-C6 -76°; C4-C5-C6-C7 135°; C4-C5-S8-C9 66° | 1.61 |

C=C[C@@H](C[C@H](C=C)S(C)(=O)=O)C(F)F

| conformer | shape | ΔE (kcal/mol) |
| --- | --- | --- |
| 1 | C1-C2-C3-C4 122°; C2-C3-C4-C5 -66°; C3-C4-C5-C6 -67°; C4-C5-C6-C7 123°; C4-C5-S8-C9 -174° | 0.00 |
| 2 | C1-C2-C3-C4 121°; C2-C3-C4-C5 -64°; C3-C4-C5-C6 -68°; C4-C5-C6-C7 123°; C4-C5-S8-C9 -176° | 0.31 |
| 3 | C1-C2-C3-C4 110°; C2-C3-C4-C5 172°; C3-C4-C5-C6 -179°; C4-C5-C6-C7 119°; C4-C5-S8-C9 172° | 1.53 |
| 4 | C1-C2-C3-C4 119°; C2-C3-C4-C5 -64°; C3-C4-C5-C6 -67°; C4-C5-C6-C7 141°; C4-C5-S8-C9 72° | 1.85 |
| 5 | C1-C2-C3-C4 -13°; C2-C3-C4-C5 -70°; C3-C4-C5-C6 -74°; C4-C5-C6-C7 139°; C4-C5-S8-C9 69° | 1.95 |

C=C[C@H](C[C@H](C=C)C1CCC1)S(C)(=O)=O

| conformer | shape | ΔE (kcal/mol) |
| --- | --- | --- |
| 1 | C1-C2-C3-C4 -123°; C2-C3-C4-C5 149°; C3-C4-C5-C6 -70°; C4-C5-C6-C7 -6°; C4-C5-C8-C9 -66° | 0.00 |
| 2 | C1-C2-C3-C4 -121°; C2-C3-C4-C5 167°; C3-C4-C5-C6 -59°; C4-C5-C6-C7 115°; C4-C5-C8-C9 66° | 0.63 |
| 3 | C1-C2-C3-C4 -124°; C2-C3-C4-C5 63°; C3-C4-C5-C6 -175°; C4-C5-C6-C7 121°; C4-C5-C8-C9 169° | 0.70 |
| 4 | C1-C2-C3-C4 -123°; C2-C3-C4-C5 100°; C3-C4-C5-C6 -55°; C4-C5-C6-C7 126°; C4-C5-C8-C9 177° | 1.74 |
| 5 | C1-C2-C3-C4 58°; C2-C3-C4-C5 83°; C3-C4-C5-C6 -59°; C4-C5-C6-C7 125°; C4-C5-C8-C9 -65° | 1.87 |